Enthalpies of isomers (computed, isolated molecules, 298.15 K, from a machine-learned potential, ±0.2 kcal/mol):

**C8H10N4O2**

isomer,ΔH relative to the lowest isomer listed (kcal/mol)
O=C(N[C@@H]1CO1)[C@@H]1Cc2c[nH]nc2N1,0.0
O=C(N[C@@H]1CO1)[C@H]1Cc2c[nH]nc2N1,0.0

**C9H15N**

isomer,ΔH relative to the lowest isomer listed (kcal/mol)
C=CC/C=C\C=N/C(C)C,5.9
C=CC/C=C/C=N\C(C)C,3.7
C=CC/C=C\C=N\C(C)C,1.9
C=CC/C=C/C=N/C(C)C,0.0